Vibrations of C/N=C(/CNC(C)=O)Cc1ccccc1, C12H16N2O (computed, isolated molecules, harmonic):

Frequencies (harmonic, cm-1): 18, 20, 42, 51, 58, 98, 109, 112, 200, 207, 238, 256, 273, 342, 371, 408, 459, 473, 496, 523, 590, 621, 628, 655, 678, 708, 744, 813, 837, 857, 903, 949, 984, 987, 996, 1006, 1008, 1019, 1051, 1062, 1083, 1101, 1112, 1137, 1169, 1174, 1197, 1203, 1216, 1239, 1254, 1274, 1319, 1344, 1369, 1393, 1414, 1437, 1480, 1481, 1487, 1490, 1491, 1503, 1519, 1534, 1547, 1633, 1653, 1721, 1740, 3015, 3023, 3037, 3038, 3058, 3081, 3091, 3130, 3141, 3151, 3170, 3173, 3188, 3197, 3209, 3602
Zero-point energy: 164.2 kcal/mol
Entropy at 298.15 K (vibrations below 60 cm^-1 counted as 60): 531.0 J/(mol K)
Rotational constants (GHz): 1.326, 0.260, 0.246